A distorted molecule, calculated positions (Å) and forces (eV/Å, ±0.009). Atoms in the order of the SMILES, hydrogens last

# FC(F)(F)/C=C/[C@H]1C[C@@H]1Cl

Energy above the relaxed shape: 0.332 eV

atom x y z Fx Fy Fz
F1 -1.796 1.409 2.286 0.005 -0.004 -0.004
C2 -1.722 0.099 2.040 0.009 0.011 0.021
F3 -2.931 -0.293 1.611 -0.003 -0.008 -0.005
F4 -1.513 -0.517 3.212 -0.001 0.007 -0.005
C5 -0.662 -0.252 1.054 0.009 -0.010 -0.017
C6 0.092 0.660 0.447 -0.067 0.352 0.012
C7 1.122 0.359 -0.566 -0.608 0.814 0.748
C8 1.122 -0.950 -1.215 5.376 -1.706 -1.369
C9 0.699 0.191 -1.999 -1.024 0.858 -0.529
Cl10 1.679 0.895 -3.265 0.020 -0.198 0.043
H11 -0.555 -1.312 0.875 -0.013 -0.008 0.000
H12 -0.057 1.706 0.687 -0.022 0.003 0.048
H13 2.057 0.890 -0.444 0.050 -0.197 0.012
H14 2.211 -1.328 -1.496 -2.378 0.736 0.637
H15 0.513 -1.757 -0.982 -1.316 -0.938 0.442
H16 -0.355 0.237 -2.222 -0.037 0.285 -0.033